**Heats of reaction, computed (gas phase, 298.15 K, ±3 kJ/mol)**

{"reaction": "O=Cc1cc(Br)on1 + [H][H] (hydrogen) → OCc1cc(Br)on1", "type": "reverse of the loss of hydrogen from the alcohol", "delta_h_kj_per_mol": -76, "gibbs_energy_of_reaction_kj_per_mol": -41}
{"reaction": "O=Cc1cc(C(F)(F)F)on1 + [H][H] (hydrogen) → OCc1cc(C(F)(F)F)on1", "type": "reverse of the loss of hydrogen from the alcohol", "delta_h_kj_per_mol": -78, "gibbs_energy_of_reaction_kj_per_mol": -43}
{"reaction": "O=[N+]([O-])c1c(CO)noc1C(F)(F)F + O (water) → OCc1cc(C(F)(F)F)on1 + O[N+](=O)[O-] (nitric acid)", "type": "reverse of the nitration of the aromatic ring with nitric acid", "delta_h_kj_per_mol": 83, "gibbs_energy_of_reaction_kj_per_mol": 73}